Electron affinities of radicals (computed, gas phase, 298.15 K, ±2 kJ/mol)

| radical | anion | electron affinity (kJ/mol) |
| --- | --- | --- |
| CC(C)(C)[CH]C(=O)c1cccc(Br)c1 | CC(C)(C)[CH-]C(=O)c1cccc(Br)c1 | 224.2 |
| NCCC(F)C[O] | NCCC(F)C[O-] | 213.1 |
| COC(=O)[C]1CCN(C(=O)O)CC1 | COC(=O)[C-]1CCN(C(=O)O)CC1 | 172.2 |
| COC(=O)C1CCN(C([O])=O)CC1 | COC(=O)C1CCN(C(=O)[O-])CC1 | 331.1 |